# Reaction energies (calculated, gas phase, 298.15 K, ±2 kJ/mol)

reaction: type, reaction enthalpy (kJ/mol), Gibbs energy of reaction (kJ/mol)
CC(C)(O)CBr + N → CC(C)(O)CN + Br: exchange of bromine for amino, 17.6, 20.7
CC(C)(O)CBr + ClCl → CC(C)(O)C(Cl)Br + Cl: chlorination of a saturated carbon, -108.8, -105.8
CC(C)(O)CBr + ClCl → CC(O)(CCl)CBr + Cl: chlorination of a saturated carbon, -118.3, -115.5
CC(C)(O)CBr + C → CBr + CC(C)(C)O: exchange of groups with methane, 21.4, 14.9
CC(C)(O)CBr → CC(C)=CBr + O: loss of water, 57.2, 6.6
CC(C)(O)CBr + Cl → CC(C)(O)CCl + Br: exchange of bromine for chlorine, 9.0, 8.8
CC(C)(O)CBr → C=C(C)CBr + O: loss of water, 59.5, 9.8
CC(C)(O)CC#N + ClCl → CC(C)(O)C(Cl)C#N + Cl: chlorination of a saturated carbon, -100.4, -97.6
CC(C)(O)CC#N → C=C(C)CC#N + O: loss of water, 60.7, 11.9
CC(C)(O)CC#N + O → CC(C)(O)CC(N)=O: addition of water to the C≡N bond, -78.2, -29.9
CC(C)(O)CC#N + ClCl → CC(O)(CCl)CC#N + Cl: chlorination of a saturated carbon, -115.7, -113.3
CC(C)(O)CC#N + C → CC + CC(O)CC#N: exchange of groups with methane, 30.2, 24.9
CC(C)(O)CC#N → CC(C)=CC#N + O: loss of water, 40.7, -8.9
CC(C)(O)CC#N + C → CC(C)O + CCC#N: exchange of groups with methane, 32.1, 21.4
CC(C)(O)CC=O + CO → COC(O)CC(C)(C)O: addition of methanol to the carbonyl group, -45.4, 9.8
CC(C)(O)CC=O → CC(C)=CC=O + O: loss of water, 44.2, -7.7
CC(C)(O)CC=O + CN → CN=CCC(C)(C)O + O: imine formation with methylamine, -24.4, -18.6
CC(C)(O)CC=O + OO → CC(C)(O)CC(=O)O + O: oxidation of the C(=O)-H group with hydrogen peroxide, -373.5, -367.9
CC(C)(O)CC=O + C → CC + CC(O)CC=O: exchange of groups with methane, 25.7, 20.0
CC(C)(O)CC=O + ClCl → CC(C)(O)C(Cl)C=O + Cl: chlorination of a saturated carbon, -113.2, -113.5
CC(C)(O)CC=O + C#N → CC(C)(O)CC(O)C#N: addition of hydrogen cyanide to the carbonyl group, -53.1, -7.3
CC(C)(O)CC=O → C=C(C)CC=O + O: loss of water, 62.3, 9.4
CC(C)(O)CCl + ClCl → CC(C)(O)C(Cl)Cl + Cl: chlorination of a saturated carbon, -111.4, -108.3
CC(C)(O)CCl → C=C(C)CCl + O: loss of water, 61.6, 12.0
CC(C)(O)CCl + O → CC(C)(O)CO + Cl: exchange of chlorine for hydroxyl, 24.3, 25.9
CC(C)(O)CCl + C → CC(C)(C)O + CCl: exchange of groups with methane, 22.6, 16.2
CC(C)(O)CCl → CC(C)=CCl + O: loss of water, 53.3, 3.0
CC(C)(O)CCl + ClCl → CC(O)(CCl)CCl + Cl: chlorination of a saturated carbon, -118.1, -115.5
CC(C)(O)CCl + C → CC(C)O + CCCl: exchange of groups with methane, 31.8, 20.9
CC(C)(O)CN + C → CC + CC(O)CN: exchange of groups with methane, 27.7, 22.4
CC(C)(O)CN → CC(C)=CN + O: loss of water, 44.0, -8.9
CC(C)(O)CN + ClCl → CC(C)(O)C(N)Cl + Cl: chlorination of a saturated carbon, -146.1, -143.4
CC(C)(O)CN + C → CC(C)(C)O + CN: exchange of groups with methane, 28.8, 18.9
CC(C)(O)CN → C=C(C)CN + O: loss of water, 64.8, 15.1
CC(C)(O)CN + ClCl → CC(O)(CN)CCl + Cl: chlorination of a saturated carbon, -122.6, -120.7
CC(C)(O)C[N+](=O)[O-] + ClCl → CC(C)(O)C(Cl)[N+](=O)[O-] + Cl: chlorination of a saturated carbon, -98.5, -95.6
CC(C)(O)C[N+](=O)[O-] + C → CC(C)(C)O + C[N+](=O)[O-]: exchange of groups with methane, 22.6, 9.4
CC(C)(O)C[N+](=O)[O-] + ClCl → CC(O)(CCl)C[N+](=O)[O-] + Cl: chlorination of a saturated carbon, -114.6, -111.7
CC(C)(O)C[N+](=O)[O-] → C=C(C)C[N+](=O)[O-] + O: loss of water, 64.5, 13.4
CC(C)(O)C[N+](=O)[O-] → CC(C)=C[N+](=O)[O-] + O: loss of water, 60.4, 9.7
CC(C)(O)C[N+](=O)[O-] + 3 [H][H] → CC(C)(O)CN + 2 O: reduction of the nitro group with hydrogen, -435.3, -421.3
CC(C)(S)CC(=O)O + CO → COC(=O)CC(C)(C)S + O: esterification with methanol, -20.7, -15.4
CC(C)(S)CC(=O)O + C → CC(=O)O + CC(C)(C)S: exchange of groups with methane, 7.9, -4.9
CC(C)(S)CC(=O)O + ClCl → CC(C)(S)C(Cl)C(=O)O + Cl: chlorination of a saturated carbon, -106.2, -103.5
CC(C)(S)CC(=O)O + CN → CNC(=O)CC(C)(C)S + O: condensation of the acid with methylamine, -27.3, -25.2
CC(C)(S)CC(=O)O + ClCl → CC(S)(CCl)CC(=O)O + Cl: chlorination of a saturated carbon, -118.4, -116.3
CC(C)(S)CC(=O)O + C → CC(C)S + CCC(=O)O: exchange of groups with methane, 19.2, 5.1
CC(C)(S)CC(=O)O → CC(C)(C)S + O=C=O: loss of carbon dioxide, -30.2, -76.4
CC(C)(S)CCN + ClCl → CC(C)(S)CC(N)Cl + Cl: chlorination of a saturated carbon, -151.1, -148.9
CC(C)(S)CCN + ClCl → CC(C)(S)C(Cl)CN + Cl: chlorination of a saturated carbon, -131.0, -129.5
CC(C)(S)CCN + C → CC(C)(C)S + CCN: exchange of groups with methane, 6.4, -5.1